Calculated bond strengths (isolated molecules, 298.15 K, some bonds left out, machine-learned potential, ±0.5 kcal/mol)

C=C(C)C(O)C(=O)CO

bond: radicals formed; bond dissociation enthalpy (kcal/mol)
- C-C: C=[C]C(O)C(=O)CO + [CH3]; 102.1
- C-C: C=[C]C + O=C([CH]O)CO; 80.9
- C-O: C=C(C)[CH]C(=O)CO + [OH]; 78.3
- C-C: C=C(C)[CH]O + O=[C]CO; 70.2
- C-C: C=C(C)C(O)[C]=O + [CH2]O; 85.0
- C-O: [CH2]C(=O)C(O)C(=C)C + [OH]; 88.6
- C-H: [CH]=C(C)C(O)C(=O)CO + [H]; 112.4
- C-H: [CH2]C(=C)C(O)C(=O)CO + [H]; 89.4
- C-H: C=C(C)[C](O)C(=O)CO + [H]; 74.2
- O-H: C=C(C)C([O])C(=O)CO + [H]; 108.4
- C-H: C=C(C)C(O)C(=O)[CH]O + [H]; 80.3
- O-H: C=C(C)C(O)C(=O)C[O] + [H]; 108.5

C=C(C)C(O)C(C)=O

- C-C: C=[C]C(O)C(C)=O + [CH3]; 101.6
- C-C: C=[C]C + CC(=O)[CH]O; 80.7
- C-O: C=C(C)[CH]C(C)=O + [OH]; 81.5
- C-C: C=C(C)[CH]O + C[C]=O; 68.5
- C-C: C=C(C)C(O)[C]=O + [CH3]; 88.4
- C-H: [CH]=C(C)C(O)C(C)=O + [H]; 112.2
- C-H: [CH2]C(=C)C(O)C(C)=O + [H]; 89.3
- C-H: C=C(C)[C](O)C(C)=O + [H]; 75.1
- O-H: C=C(C)C([O])C(C)=O + [H]; 107.4
- C-H: [CH2]C(=O)C(O)C(=C)C + [H]; 96.2

C=C(C)CC(=O)C(O)c1ccncc1

- C-C: C=[C]CC(=O)C(O)c1ccncc1 + [CH3]; 100.9
- C-C: C=[C]C + [CH2]C(=O)C(O)c1ccncc1; 93.1
- C-C: [CH2]C(=C)C + O=[C]C(O)c1ccncc1; 74.8
- C-C: C=C(C)C[C]=O + O[CH]c1ccncc1; 69.8
- C-O: C=C(C)CC(=O)[CH]c1ccncc1 + [OH]; 82.0
- C-C: C=C(C)CC(=O)[CH]O + [c]1ccncc1; 84.0
- C-H: [CH]=C(C)CC(=O)C(O)c1ccncc1 + [H]; 112.4
- C-H: [CH2]C(=C)CC(=O)C(O)c1ccncc1 + [H]; 88.8
- C-H: C=C(C)[CH]C(=O)C(O)c1ccncc1 + [H]; 82.3
- C-H: C=C(C)CC(=O)[C](O)c1ccncc1 + [H]; 76.2
- O-H: C=C(C)CC(=O)C([O])c1ccncc1 + [H]; 107.0
- C-H: C=C(C)CC(=O)C(O)c1[c]cncc1 + [H]; 113.0
- C-H: C=C(C)CC(=O)C(O)c1c[c]ncc1 + [H]; 107.3

C=CCC(=O)C(O)N(C)C

- C-C: [CH]=C + [CH2]C(=O)C(O)N(C)C; 93.8
- C-C: [CH2]C=C + CN(C)C(O)[C]=O; 72.7
- C-C: C=CC[C]=O + CN(C)[CH]O; 80.5
- C-O: C=CCC(=O)[CH]N(C)C + [OH]; 80.0
- C-N: C=CCC(=O)[CH]O + C[N]C; 66.0
- C-N: C=CCC(=O)C(O)[N]C + [CH3]; 80.6
- C-H: [CH]=CCC(=O)C(O)N(C)C + [H]; 111.2
- C-H: C=[C]CC(=O)C(O)N(C)C + [H]; 108.6
- C-H: C=C[CH]C(=O)C(O)N(C)C + [H]; 80.7
- C-H: C=CCC(=O)[C](O)N(C)C + [H]; 78.1
- C-H: [CH2]N(C)C(O)C(=O)CC=C + [H]; 94.4

C=CCC(=O)C(O)Oc1ccccc1

- C-C: [CH]=C + [CH2]C(=O)C(O)Oc1ccccc1; 94.0
- C-C: [CH2]C=C + O=[C]C(O)Oc1ccccc1; 73.4
- C-C: C=CC[C]=O + O[CH]Oc1ccccc1; 81.8
- C-O: C=CCC(=O)[CH]Oc1ccccc1 + [OH]; 89.6
- C-O: C=CCC(=O)[CH]O + [O]c1ccccc1; 53.3
- C-O: C=CCC(=O)C([O])O + [c]1ccccc1; 98.3
- C-H: [CH]=CCC(=O)C(O)Oc1ccccc1 + [H]; 111.5
- C-H: C=[C]CC(=O)C(O)Oc1ccccc1 + [H]; 108.3
- C-H: C=C[CH]C(=O)C(O)Oc1ccccc1 + [H]; 80.3
- C-H: C=CCC(=O)[C](O)Oc1ccccc1 + [H]; 81.6
- O-H: C=CCC(=O)C([O])Oc1ccccc1 + [H]; 105.4
- C-H: C=CCC(=O)C(O)Oc1[c]cccc1 + [H]; 113.6
- C-H: C=CCC(=O)C(O)Oc1c[c]ccc1 + [H]; 112.7
- C-H: C=CCC(=O)C(O)Oc1cc[c]cc1 + [H]; 113.8

C=CCC(=O)C(O)c1ccc(Cl)cc1

- C-C: [CH]=C + [CH2]C(=O)C(O)c1ccc(Cl)cc1; 94.7
- C-C: [CH2]C=C + O=[C]C(O)c1ccc(Cl)cc1; 73.2
- C-C: C=CC[C]=O + O[CH]c1ccc(Cl)cc1; 70.2
- C-O: C=CCC(=O)[CH]c1ccc(Cl)cc1 + [OH]; 81.0
- C-C: C=CCC(=O)[CH]O + Clc1cc[c]cc1; 85.4
- C-Cl: C=CCC(=O)C(O)c1cc[c]cc1 + [Cl]; 97.4
- C-H: [CH]=CCC(=O)C(O)c1ccc(Cl)cc1 + [H]; 111.8
- C-H: C=[C]CC(=O)C(O)c1ccc(Cl)cc1 + [H]; 109.0
- C-H: C=C[CH]C(=O)C(O)c1ccc(Cl)cc1 + [H]; 80.4
- C-H: C=CCC(=O)[C](O)c1ccc(Cl)cc1 + [H]; 75.5
- O-H: C=CCC(=O)C([O])c1ccc(Cl)cc1 + [H]; 107.1
- C-H: C=CCC(=O)C(O)c1[c]cc(Cl)cc1 + [H]; 113.2
- C-H: C=CCC(=O)C(O)c1c[c]c(Cl)cc1 + [H]; 114.5

C=CCC(O)C(=O)CC

- C-C: [CH]=C + [CH2]C(O)C(=O)CC; 100.7
- C-C: [CH2]C=C + CCC(=O)[CH]O; 57.5
- C-O: C=CC[CH]C(=O)CC + [OH]; 89.9
- C-C: C=CC[CH]O + CC[C]=O; 80.4
- C-C: C=CCC(O)[C]=O + [CH2]C; 86.2
- C-C: [CH2]C(=O)C(O)CC=C + [CH3]; 84.3
- C-H: [CH]=CCC(O)C(=O)CC + [H]; 109.9
- C-H: C=[C]CC(O)C(=O)CC + [H]; 108.3
- C-H: C=C[CH]C(O)C(=O)CC + [H]; 85.6
- C-H: C=CC[C](O)C(=O)CC + [H]; 79.7
- O-H: C=CCC([O])C(=O)CC + [H]; 107.3
- C-H: C=CCC(O)C(=O)[CH]C + [H]; 90.9
- C-H: [CH2]CC(=O)C(O)CC=C + [H]; 101.0

C=CCCC(=O)C(O)F

- C-C: [CH]=C + [CH2]CC(=O)C(O)F; 100.4
- C-C: [CH2]C=C + [CH2]C(=O)C(O)F; 69.0
- C-C: [CH2]CC=C + O=[C]C(O)F; 88.6
- C-C: C=CCC[C]=O + O[CH]F; 83.0
- C-O: C=CCCC(=O)[CH]F + [OH]; 95.4
- C-F: C=CCCC(=O)[CH]O + [F]; 99.5
- C-H: [CH]=CCCC(=O)C(O)F + [H]; 111.8
- C-H: C=[C]CCC(=O)C(O)F + [H]; 108.1
- C-H: C=C[CH]CC(=O)C(O)F + [H]; 85.7
- C-H: C=CC[CH]C(=O)C(O)F + [H]; 91.4
- C-H: C=CCCC(=O)[C](O)F + [H]; 85.8
- O-H: C=CCCC(=O)C([O])F + [H]; 104.5